Calculated geometry (isolated molecules, Å, at the energy minimum):

45
C14H24N4O3
H -0.273 -1.543 0.769
H -3.065 1.771 -0.388
C 1.368 -5.344 0.529
H -0.669 0.062 -1.083
C -2.126 4.343 1.473
N 0.915 3.590 0.645
C 0.033 0.303 -0.282
C -1.149 2.500 0.233
C 1.394 -3.456 -2.453
C 0.561 -0.989 0.330
H 0.897 -4.196 -3.077
H -1.495 0.647 1.203
O 1.350 -5.291 -0.887
C -0.643 1.173 0.767
N -1.911 5.291 0.613
C -2.258 2.379 -0.790
H -1.873 1.912 -1.693
H 1.407 -3.697 1.978
H 0.061 -3.686 0.833
C 2.078 -4.122 -1.264
H 0.714 4.467 1.116
N -0.113 3.308 -0.298
H 1.773 3.712 0.126
H 0.598 -6.043 0.847
H -0.436 -2.926 -1.422
O -2.822 4.749 2.558
H 0.125 -1.666 -2.523
H -2.647 3.363 -1.048
H 1.237 -0.740 1.154
H 0.854 0.860 -0.738
H 0.058 1.391 1.571
C 1.122 -3.906 0.948
C 1.296 -1.869 -0.670
N -2.519 6.436 1.161
H 2.342 -5.699 0.888
H 2.935 -2.890 0.348
H 3.114 -4.402 -1.473
H -3.567 6.654 2.992
H 2.140 -2.940 -3.061
C -3.024 6.065 2.278
H -0.510 4.163 -0.670
H 2.093 -1.266 -1.121
O -1.776 3.088 1.483
C 1.959 -3.125 -0.077
C 0.454 -2.430 -1.820
SMILES: C[C@@](CCC[C@@H]1CC[C@@H]2OCC[C@H]12)(NN)Oc1nnco1

45
C14H24N4O3
H 1.373 -4.252 1.961
H -1.112 -5.380 1.161
C -2.927 2.753 -2.369
H -0.998 -3.051 -0.597
C -0.109 -3.618 -0.918
C 0.531 -0.860 0.620
H -1.615 3.308 1.745
C 0.170 3.016 0.896
C 0.916 -1.696 -1.789
H 0.748 -1.084 1.669
H -0.134 -3.340 1.813
C 0.576 -3.970 1.276
C 1.314 -1.816 -0.272
C -1.403 3.016 -0.945
H 1.996 3.329 1.938
O -0.336 -4.996 -0.727
H -1.024 1.267 1.144
N -0.699 3.741 1.755
H 2.376 -1.593 -0.148
N -2.511 2.948 -0.272
C 0.858 0.603 0.347
H -0.544 -1.021 0.484
H -0.418 -2.977 -2.998
O -1.578 2.901 -2.282
C 1.045 -3.297 -0.002
H 1.924 0.766 0.523
H 1.753 -1.379 -2.408
H 1.576 4.612 0.788
H -1.596 5.268 0.818
C 1.584 3.539 0.953
H 0.311 1.416 2.271
H 0.678 0.833 -0.704
H -3.359 2.643 -3.346
N -3.522 2.768 -1.235
O -0.169 3.193 -0.566
H 1.150 -3.714 -2.640
H 0.452 -6.123 0.793
H 2.196 3.061 0.194
H 1.891 -3.871 -0.395
H 0.139 -0.938 -1.900
N -0.793 5.122 1.421
C -0.143 -5.218 0.687
H -0.957 5.628 2.279
C 0.032 1.535 1.223
C 0.360 -3.075 -2.244
SMILES: C[C@@](CCC[C@@H]1CC[C@H]2OCC[C@H]12)(NN)Oc1nnco1

41
C15H17ClN2O5S
H 0.847 1.322 2.409
H 1.473 -0.447 0.581
C 2.676 -2.620 -2.150
N 2.242 -0.486 -2.265
H -0.052 1.794 -3.571
H -2.177 -0.724 0.109
H 3.313 -3.485 -2.084
H 0.355 4.691 -0.465
C -0.035 2.681 0.141
H -0.362 0.260 3.124
C -0.191 0.996 2.341
H -4.855 1.035 1.332
C 0.483 -0.845 0.814
C -0.264 1.057 -1.578
H 1.396 -3.777 2.423
H -0.845 1.839 2.544
O -0.668 -0.300 -3.776
C -0.045 2.062 -2.527
C -0.487 0.348 0.982
H -2.065 -0.860 1.841
Cl 3.069 -2.707 1.190
H 0.345 4.134 -2.898
C 0.178 3.375 -2.149
H 0.925 -3.531 0.727
O -2.854 2.081 1.223
C -3.002 0.887 1.169
C -1.938 -0.164 1.010
O 3.270 -1.429 -2.201
H 0.161 -1.446 -0.031
C 1.359 -3.062 1.607
H -0.042 2.975 1.175
S -0.461 -0.519 -2.380
H -0.377 -2.126 2.339
C 0.609 -1.804 1.995
C 0.186 3.678 -0.800
C -0.267 1.341 -0.184
O -1.349 -1.388 -1.676
H 1.113 -1.338 2.841
O -4.221 0.312 1.245
C 1.173 -1.228 -2.250
N 1.383 -2.581 -2.178
SMILES: C[C@@](CCCCl)(CC(=O)O)c1ccccc1S(=O)(=O)c1ncon1

47
C13H25N5O2S2
N 0.970 -0.488 1.523
H -0.975 3.067 0.048
S -2.820 3.367 -3.748
H 0.279 0.286 -1.813
C -1.831 0.037 -2.113
C -1.451 -1.624 0.499
H 1.390 -2.195 0.474
O -2.176 -4.283 3.085
C -2.331 -3.090 2.329
H 2.142 -0.380 3.120
C -1.214 -2.884 1.323
N 3.634 1.764 0.317
H 3.608 3.838 -0.248
H -2.706 -0.319 -1.566
H 3.319 1.429 -0.586
H 1.283 2.491 1.185
S 1.062 2.890 -1.173
C -0.318 -1.277 -0.477
C 3.205 3.149 0.503
H 0.679 0.466 1.344
C -1.514 2.553 -1.953
H -2.380 -1.748 -0.064
H 4.644 1.706 0.314
H 2.847 0.231 1.759
C -0.602 0.049 -1.204
H -1.596 -0.783 1.178
H 3.560 3.486 1.477
N -2.845 1.743 -3.628
C -0.172 -2.362 -1.551
O -0.750 1.094 -0.226
C -0.640 2.402 -0.746
C 1.034 -1.189 0.251
H -0.269 -2.793 1.863
H -3.289 -3.190 1.820
H 1.772 -0.744 -0.435
H 0.551 -2.062 -2.312
H -2.396 -2.221 2.991
H 0.182 -3.289 -1.106
H 1.360 4.224 0.797
N -1.840 3.712 -2.495
H -1.121 -2.572 -2.044
H -1.156 -3.769 0.687
H -1.330 -4.235 3.535
C 1.690 3.231 0.496
C -2.083 1.426 -2.594
N 2.269 -0.522 2.128
H -1.677 -0.623 -2.965
SMILES: C[C@@](CCCO)(CNN)[C@H]1Cc2nsnc2[C@H](SCCN)O1

49
C14H26F3N3O3
H -0.113 -1.476 -1.923
H 2.452 -2.188 1.847
H 1.117 1.683 -0.375
C 0.490 0.518 2.468
O -0.963 -2.529 1.711
H -0.616 -3.830 3.211
F -0.513 3.796 1.827
N 0.762 1.049 -1.079
C -1.587 0.020 -2.306
H 0.579 -3.896 1.916
F -1.799 2.096 2.137
C -0.650 0.948 -3.049
H -0.417 -2.026 1.081
H 3.537 -0.128 1.006
H -2.353 -0.034 -5.417
C 1.922 -1.510 2.519
H 3.116 0.935 2.349
O 0.400 1.846 1.904
H 2.070 -0.614 -0.989
H 1.427 -2.918 4.027
C -2.539 0.375 -4.424
H 0.106 0.324 -3.535
H -2.283 0.648 -1.721
H -0.756 0.485 0.311
C -0.035 0.035 -0.378
H 2.664 -1.135 3.228
H -2.131 2.382 -3.671
H -1.458 -1.515 -0.779
C 0.028 1.863 -2.063
H -3.101 -1.127 -3.106
O 1.838 -1.367 -0.416
C -0.034 -3.219 2.522
N -2.257 -0.661 -3.404
N 0.834 -0.827 0.434
H -3.577 0.714 -4.394
H 2.620 1.350 0.719
H -0.493 0.046 2.465
H -1.054 1.907 -4.982
C -0.807 -0.856 -1.356
C 2.763 0.522 1.405
H 0.254 -1.629 3.921
F -0.510 2.759 3.718
C 1.491 -0.295 1.664
H 0.749 2.521 -2.548
H 0.846 0.609 3.493
C -1.578 1.544 -4.100
C -0.587 2.604 2.394
H -0.730 2.496 -1.580
C 0.874 -2.295 3.318
SMILES: C[C@@](CCCO)(COC(F)(F)F)N(O)[C@@H]1C[C@@H]2NCC[C@H]2CN1

49
C14H26F3N3O3
C -1.253 -3.767 0.588
C 1.182 -1.484 2.593
C -2.143 0.874 2.649
H 2.081 -2.051 2.366
C -0.022 -3.246 1.335
H -0.444 1.974 -3.567
H -1.168 -4.855 0.563
O -1.020 0.177 2.452
H -1.761 -2.232 -0.858
H -2.210 -3.866 -1.327
H -0.040 4.792 -1.736
F -2.994 0.260 3.474
C -1.207 -1.159 1.934
H 0.062 4.111 -4.030
H 2.328 -0.644 0.237
N 0.510 -1.204 0.152
O -0.267 -3.429 -1.626
H -1.917 -1.130 1.109
C 0.134 -1.723 1.500
C 0.417 0.306 -1.742
H -1.610 -1.780 2.733
H 0.596 3.074 0.967
H -0.563 0.140 -2.195
H 1.454 -0.440 2.714
H 0.879 -3.596 0.830
N 1.175 1.079 0.512
C -1.431 -3.276 -0.845
C 0.256 0.188 -0.213
H -0.642 2.601 -1.056
O 1.896 -1.465 -0.063
H 0.334 -2.736 -1.329
C 0.441 2.734 -1.162
H -0.787 0.382 0.046
C 0.723 4.036 -1.912
H 2.136 2.908 0.125
C 0.787 3.595 -3.405
C 1.114 2.525 0.177
H 1.776 3.802 -3.812
H 0.786 -1.835 3.546
F -1.819 2.044 3.171
H 2.034 1.675 -2.093
C 0.938 1.673 -2.132
F -2.812 1.101 1.509
H 0.949 0.990 1.492
N 0.551 2.140 -3.458
H -2.169 -3.546 1.146
H 1.680 4.456 -1.598
H 1.078 -0.480 -2.097
H -0.015 -3.694 2.332
SMILES: C[C@@](CCCO)(COC(F)(F)F)N(O)[C@@H]1C[C@H]2NCC[C@@H]2CN1